Geometry, computed (gas phase, Å, at the energy minimum):

31
C8H15F2N3O2S
H -1.6287 0.2109 -1.8373
O -0.1555 -0.7145 0.6037
H 2.4194 0.0108 0.4961
H -1.8462 -1.3203 2.1428
S 0.9240 1.4934 -2.4726
C 0.4842 0.0901 -1.4432
H -3.3396 0.5668 0.9513
H -2.9329 -2.4618 1.6344
H -0.8886 -1.2608 -2.4966
O -2.7193 0.3917 0.2391
C -2.5185 -1.0063 0.2552
F 0.8219 2.2470 2.2658
H 2.6813 1.5611 2.4134
H -0.9051 -3.1045 0.4741
H 2.9037 2.7091 -1.9617
H 1.7007 2.8121 0.0581
C 2.4614 1.8161 -1.5277
H -0.3228 1.2989 0.1404
N 2.2904 2.0044 -0.1077
C -1.1232 -1.2683 -0.3247
H -0.0685 -2.8892 -0.9017
C 1.7299 0.8537 0.6001
N -0.9499 -2.6879 -0.4475
H -3.2498 -1.5116 -0.3815
F 1.2996 0.1904 2.8351
N -2.6888 -1.4834 1.6044
C 0.3777 0.4661 0.0266
H 3.1376 0.9766 -1.6918
H 1.2741 -0.6624 -1.5429
C 1.7048 1.2267 2.0668
C -0.8736 -0.5546 -1.6704
SMILES: N[C@@H](O)[C@@]1(N)C[C@H]2SCN[C@@H](C(F)F)[C@@H]2O1